**Effects of one substituent, computed (isolated molecules, 298.15 K, ±2 kJ/mol)**

**Addition of methanol to the carbonyl group with CO**

substituent	molecule	product	reaction enthalpy (kJ/mol)
methoxy	COCC(=O)CS	COCC(O)(CS)OC	-53.8
carbamoyl	NC(=O)CC(=O)CS	COC(O)(CS)CC(N)=O	-53.6
carboxy	O=C(O)CC(=O)CS	COC(O)(CS)CC(=O)O	-52.8
methylsulfonyl	CS(=O)(=O)CC(=O)CS	COC(O)(CS)CS(C)(=O)=O	-51.9
hydroxy	O=C(CO)CS	COC(O)(CO)CS	-51.3
methyl	CCC(=O)CS	CCC(O)(CS)OC	-47.9
aminomethyl	NCCC(=O)CS	COC(O)(CS)CCN	-43.0
tert-butyl	CC(C)(C)CC(=O)CS	COC(O)(CS)CC(C)(C)C	-32.4

**Bond dissociation enthalpy**

substituent	molecule	product	bond dissociation enthalpy (kJ/mol)
4-aminophenyl	Nc1ccc(C(N)(O)CC=O)cc1	Nc1ccc(C(N)([O])CC=O)cc1 + [H]	450.3
isopropyl	CC(C)C(N)(O)CC=O	CC(C)C(N)([O])CC=O + [H]	452.8
propargyl	C#CCC(N)(O)CC=O	C#CCC(N)([O])CC=O + [H]	453.4
H	NC(O)CC=O	NC([O])CC=O + [H]	454.7
cyano	N#CC(N)(O)CC=O	N#CC(N)([O])CC=O + [H]	462.0
trifluoromethoxy	NC(O)(CC=O)OC(F)(F)F	NC([O])(CC=O)OC(F)(F)F + [H]	463.1

substituent	molecule	product	bond dissociation enthalpy (kJ/mol)
methylsulfinyl	CS(=O)c1ccc(-c2ccc(Cl)cc2)[nH]1	CS(=O)c1c[c]c(-c2ccc(Cl)cc2)[nH]1 + [H]	497.3
2-hydroxyethyl	OCCc1ccc(-c2ccc(Cl)cc2)[nH]1	OCCc1c[c]c(-c2ccc(Cl)cc2)[nH]1 + [H]	497.6
tert-butyl	CC(C)(C)c1ccc(-c2ccc(Cl)cc2)[nH]1	CC(C)(C)c1c[c]c(-c2ccc(Cl)cc2)[nH]1 + [H]	497.7
isopropyl	CC(C)c1ccc(-c2ccc(Cl)cc2)[nH]1	CC(C)c1c[c]c(-c2ccc(Cl)cc2)[nH]1 + [H]	497.9
mercapto	Sc1ccc(-c2ccc(Cl)cc2)[nH]1	Sc1c[c]c(-c2ccc(Cl)cc2)[nH]1 + [H]	498.0
H	Clc1ccc(-c2ccc[nH]2)cc1	Clc1ccc(-c2[c]cc[nH]2)cc1 + [H]	498.6